# Tautomers (computed, gas phase, 298.15 K, ±1.9 to 4 kJ/mol)

tautomer A: tautomer B; ΔH (A to B) (kJ/mol); ΔG (A to B) (kJ/mol); B at equilibrium (%)
- CC(=O)NCN(C)c1ccccc1F: C=C(O)NCN(C)c1ccccc1F; 108; 113; <1
- CC(=O)NCN(C)c1ccccc1F: CC(O)=NCN(C)c1ccccc1F; 55; 58; <1
- CC(=O)NCN(C)c1nc[nH]n1: C=C(O)NCN(C)c1nnc[nH]1; 136; 141; <1
- CC(=O)NCN(C)c1nc[nH]n1: CC(O)=NCN(C)c1nc[nH]n1; 51; 57; <1
- CC(=O)NCN(C)c1nc[nH]n1: C=C(O)NCN(C)c1nc[nH]n1; 112; 115; <1
- CC(=O)NCN(C)c1nc[nH]n1: CC(O)=NCN(C)c1ncn[nH]1; 44; 50; <1
- CC(=O)NCN(C)c1ncoc1S(C)(=O)=O: CC(O)=NCN(C)c1ncoc1S(C)(=O)=O; 58; 61; <1
- CC(=O)NCN(C)c1ncoc1S(C)(=O)=O: C=C(O)NCN(C)c1ncoc1S(C)(=O)=O; 121; 128; <1
- CC(=O)NCOB(O)C1CCC1: C=C(O)NCOB(O)C1CCC1; 127; 128; <1
- CC(=O)NCOB(O)C1CCC1: CC(O)=NCOB(O)C1CCC1; 75; 75; <1
- CC(=O)NCP(C)N(O)c1ccnnc1C: CC(O)=NCP(C)N(O)c1ccnnc1C; 62; 57; <1
- CC(=O)NCP(C)N(O)c1ccnnc1C: C=C(O)NCP(C)N(O)c1ccnnc1C; 122; 118; <1
- CC(=O)NCP(C)c1cc(CCl)c2c(P(C)C)ccc(Cl)c2c1C: C=C(O)NCP(C)c1cc(CCl)c2c(P(C)C)ccc(Cl)c2c1C; 115; 116; <1
- CC(=O)NCP(C)c1cc(CCl)c2c(P(C)C)ccc(Cl)c2c1C: CC(O)=NCP(C)c1cc(CCl)c2c(P(C)C)ccc(Cl)c2c1C; 59; 59; <1
- CC(=O)NCSC1CCC1: CC(O)=NCSC1CCC1; 53; 56; <1
- CC(=O)NCSC1CCC1: C=C(O)NCSC1CCC1; 108; 110; <1